Computed reaction thermochemistry (gas phase, 298.15 K, ±3 kJ/mol):

reaction	type	heat of reaction (kJ/mol)
CCCOC(=O)C(N)C(C)=O + NO → CCCOC(=O)C(N)C(C)=NO + O	oxime formation	-46.1
CCCOC(=O)C(N)C(C)=O + C → CC(=O)CN + CCCOC(C)=O	exchange of groups with methane	11.0
CCCOC(=O)C(N)C(C)=O + ClCl → CC(=O)C(N)C(=O)OCC(C)Cl + Cl	chlorination of a saturated carbon	-128.4
CCCOC(=O)C(N)C(C)=O + C → CC + CCCOC(=O)C(N)C=O	exchange of groups with methane	40.6
CCCOC(=O)C(N)C(C)=O + O → CC(=O)C(N)C(=O)O + CCCO	hydrolysis of the C(=O)-O bond	11.0
CCCOC(=O)C(N)C(C)=O + ClCl → CC(=O)C(N)C(=O)OCCCCl + Cl	chlorination of a saturated carbon	-117.1
CCCOC(=O)C(N)C(C)=O + O → CCCOC(=O)C(N)C(C)(O)O	hydration of the carbonyl group	-37.5
CCCOC(=O)C(N)C(C)=O + C#N → CCCOC(=O)C(N)C(C)(O)C#N	addition of hydrogen cyanide to the carbonyl group	-53.4